## Calculated molecules in contact (gas phase, best geometry found, against the relaxed molecules far apart, machine-learned potential, ±0.1 kcal/mol)

pair,binding energy (kcal/mol),closest contact
CC[C@@H](Br)CN with CN(C)C,6.0,H···N 2.26 Å
Br with CP,3.8,H···P 2.48 Å
CC#C[C@@H]1CS1 with Oc1ccccc1,7.0,S···H 2.44 Å
CC(C)=CCO with COC,7.0,H···O 1.89 Å
[SiH4] with c1ccc2[nH]ccc2c1,3.5,H···N 2.98 Å
COC(=N)C[SiH3] with CC=O,4.9,H···O 2.46 Å